Computed reaction enthalpies from bond strengths (isolated molecules, 298.15 K, bond dissociation enthalpies in kcal/mol, ±0.5 kcal/mol):

Cc1cccnc1C(F)(F)F + water, O -> OCc1cccnc1C(F)(F)F + hydrogen, [H][H]: ΔH 23.4 kcal/mol
  broken: C-H in Cc1cccnc1C(F)(F)F 90.8, O-H in water, O 118.6
  formed: C-O in OCc1cccnc1C(F)(F)F 81.9, H-H in hydrogen, [H][H] 104.1